Conformers (computed, gas phase, atoms numbered as in the SMILES, hydrogens last, from a machine-learned potential, ±0.004 eV)

**COc1ccc(-c2ccc(S(C)(=O)=O)o2)cc1**

| conformer | shape | relative energy (eV) |
| --- | --- | --- |
| 1 | C1-O2-C3-C4 0°; C5-C6-C7-C8 173°; C9-C10-S11-C12 110° | 0.000 |
| 2 | C1-O2-C3-C4 180°; C5-C6-C7-C8 15°; C9-C10-S11-C12 -108° | 0.001 |
| 3 | C1-O2-C3-C4 -179°; C5-C6-C7-C8 164°; C9-C10-S11-C12 111° | 0.009 |

**COB(O)Cn1nc(CO)c(F)c1[N+](=O)[O-]**

| conformer | shape | relative energy (eV) |
| --- | --- | --- |
| 1 | C1-O2-B3-O4 0°; O2-B3-O4-H20 180°; O2-B3-C5-N6 179°; B3-C5-N6-N7 3°; N7-C8-C9-O10 94°; hydrogen bond O4-H···N7 1.88 Å | 0.000 |
| 2 | C1-O2-B3-O4 -5°; O2-B3-O4-H20 178°; O2-B3-C5-N6 -19°; B3-C5-N6-N7 122°; N7-C8-C9-O10 86° | 0.041 |
| 3 | C1-O2-B3-O4 -6°; O2-B3-O4-H20 2°; O2-B3-C5-N6 -21°; B3-C5-N6-N7 125°; N7-C8-C9-O10 106° | 0.104 |
| 4 | C1-O2-B3-O4 3°; O2-B3-O4-H20 -4°; O2-B3-C5-N6 161°; B3-C5-N6-N7 124°; N7-C8-C9-O10 110° | 0.114 |
| 5 | C1-O2-B3-O4 172°; O2-B3-O4-H20 1°; O2-B3-C5-N6 -35°; B3-C5-N6-N7 120°; N7-C8-C9-O10 -107° | 0.125 |

**CN(C)CNc1ccccc1**

| conformer | shape | relative energy (eV) |
| --- | --- | --- |
| 1 | C1-N2-C4-N5 61°; N2-C4-N5-C6 63°; C4-N5-C6-C7 11° | 0.000 |
| 2 | C1-N2-C4-N5 -71°; N2-C4-N5-C6 -176°; C4-N5-C6-C7 165° | 0.012 |
| 3 | C1-N2-C4-N5 64°; N2-C4-N5-C6 -114°; C4-N5-C6-C7 -155° | 0.025 |
| 4 | C1-N2-C4-N5 61°; N2-C4-N5-C6 79°; C4-N5-C6-C7 34° | 0.028 |
| 5 | C1-N2-C4-N5 67°; N2-C4-N5-C6 -175°; C4-N5-C6-C7 -19° | 0.075 |

**C[C@@H]1CC[C@@H](Oc2ccc(Cl)cc2F)Cc2onnc21**

| conformer | shape | relative energy (eV) |
| --- | --- | --- |
| 1 | C4-C5-O6-C7 -167°; C5-O6-C7-C8 -112° | 0.000 |
| 2 | C4-C5-O6-C7 -161°; C5-O6-C7-C8 6° | 0.009 |
| 3 | C4-C5-O6-C7 -73°; C5-O6-C7-C8 -69° | 0.035 |
| 4 | C4-C5-O6-C7 -66°; C5-O6-C7-C8 -22° | 0.047 |
| 5 | C4-C5-O6-C7 -175°; C5-O6-C7-C8 59° | 0.054 |

**C[C@@H]1CC[C@H](Oc2ccc(Cl)cc2F)Cc2onnc21**

| conformer | shape | relative energy (eV) |
| --- | --- | --- |
| 1 | C4-C5-O6-C7 77°; C5-O6-C7-C8 3° | 0.000 |
| 2 | C4-C5-O6-C7 161°; C5-O6-C7-C8 -5° | 0.007 |
| 3 | C4-C5-O6-C7 161°; C5-O6-C7-C8 115° | 0.011 |
| 4 | C4-C5-O6-C7 159°; C5-O6-C7-C8 0° | 0.042 |
| 5 | C4-C5-O6-C7 73°; C5-O6-C7-C8 10° | 0.080 |

**C=CC/C=C\Oc1ccccc1**

| conformer | shape | relative energy (eV) |
| --- | --- | --- |
| 1 | C1-C2-C3-C4 -117°; C2-C3-C4-C5 -108°; C4-C5-O6-C7 -148°; C5-O6-C7-C8 -155° | 0.000 |
| 2 | C1-C2-C3-C4 118°; C2-C3-C4-C5 126°; C4-C5-O6-C7 -151°; C5-O6-C7-C8 -155° | 0.002 |
| 3 | C1-C2-C3-C4 10°; C2-C3-C4-C5 -120°; C4-C5-O6-C7 147°; C5-O6-C7-C8 -26° | 0.005 |
| 4 | C1-C2-C3-C4 -8°; C2-C3-C4-C5 109°; C4-C5-O6-C7 148°; C5-O6-C7-C8 -27° | 0.006 |
| 5 | C1-C2-C3-C4 -10°; C2-C3-C4-C5 113°; C4-C5-O6-C7 150°; C5-O6-C7-C8 -26° | 0.006 |